Reaction thermochemistry (calculated, gas phase, 298.15 K, from a machine-learned potential, ±0.03 eV)

reaction                                                        type                                                          ΔH (eV)
CC(=O)O + CN(C)CC(=O)C=CCO ⇌ CC(=O)OCC=CC(=O)CN(C)C + O         reverse of the hydrolysis of the C(=O)-O bond                 -0.155
CC(=O)OCCC(Cl)C(=O)CN(C)C ⇌ CC(=O)OCC=CC(=O)CN(C)C + Cl         reverse of the addition of hydrogen chloride to the C=C bond  0.597
CC(=O)OCC(O)CC(=O)CN(C)C ⇌ CC(=O)OCC=CC(=O)CN(C)C + O           reverse of the addition of water to the C=C bond              0.482
CC(=O)C=CCOC(C)=O + CN(C)C ⇌ CC(=O)OCC=CC(=O)CN(C)C + C         reverse of the exchange of groups with methane                -0.123
CC(=O)OCC1CC=CCC1C(=O)CN(C)C ⇌ CC(=O)OCC=CC(=O)CN(C)C + C=CC=C  reverse of the Diels-Alder reaction with 1,3-butadiene        1.641
CC(=O)OCC=CC(O)CN(C)C ⇌ CC(=O)OCC=CC(=O)CN(C)C + [H][H]         reverse of the hydrogenation of the C=O bond                  0.668
CC(=O)OCC(Br)CC(=O)CN(C)C ⇌ CC(=O)OCC=CC(=O)CN(C)C + Br         reverse of the addition of hydrogen bromide to the C=C bond   0.689
CC(=O)OCCC(Br)C(=O)CN(C)C ⇌ CC(=O)OCC=CC(=O)CN(C)C + Br         reverse of the addition of hydrogen bromide to the C=C bond   0.711